**Conformers, calculated (isolated molecules, atoms numbered as in the SMILES, hydrogens last, ±0.4 kJ/mol)**

**C=C[C@H](C)CCC(C)(C)C**

conformer	shape	relative energy (kJ/mol)
1	C1-C2-C3-C4 -117°; C2-C3-C5-C6 -64°; C3-C5-C6-C7 -177°; C5-C6-C7-C8 -60°	0.00
2	C1-C2-C3-C4 -119°; C2-C3-C5-C6 -174°; C3-C5-C6-C7 174°; C5-C6-C7-C8 60°	2.81
3	C1-C2-C3-C4 2°; C2-C3-C5-C6 66°; C3-C5-C6-C7 -177°; C5-C6-C7-C8 -60°	4.11
4	C1-C2-C3-C4 8°; C2-C3-C5-C6 -61°; C3-C5-C6-C7 -176°; C5-C6-C7-C8 -179°	4.28
5	C1-C2-C3-C4 -122°; C2-C3-C5-C6 65°; C3-C5-C6-C7 -178°; C5-C6-C7-C8 -60°	5.94

**C=C[C@H](C)CCC(C)C**

conformer	shape	relative energy (kJ/mol)
1	C1-C2-C3-C4 -117°; C2-C3-C5-C6 -59°; C3-C5-C6-C7 -59°; C5-C6-C7-C8 -57°	0.00
2	C1-C2-C3-C4 -118°; C2-C3-C5-C6 -63°; C3-C5-C6-C7 -172°; C5-C6-C7-C8 -62°	0.38
3	C1-C2-C3-C4 -117°; C2-C3-C5-C6 -64°; C3-C5-C6-C7 177°; C5-C6-C7-C8 63°	0.56
4	C1-C2-C3-C4 -119°; C2-C3-C5-C6 -180°; C3-C5-C6-C7 57°; C5-C6-C7-C8 -180°	2.56
5	C1-C2-C3-C4 -119°; C2-C3-C5-C6 -175°; C3-C5-C6-C7 170°; C5-C6-C7-C8 62°	2.66

**C=C[C@H](C)CCCN**

conformer	shape	relative energy (kJ/mol)
1	C1-C2-C3-C4 -116°; C2-C3-C5-C6 -58°; C3-C5-C6-C7 -59°; C5-C6-C7-N8 -55°; C6-C7-N8-H22 -63°	0.00
2	C1-C2-C3-C4 -117°; C2-C3-C5-C6 -63°; C3-C5-C6-C7 -177°; C5-C6-C7-N8 -179°; C6-C7-N8-H22 -63°	0.89

**C=C[C@H](C)CCS**

conformer	shape	relative energy (kJ/mol)
1	C1-C2-C3-C4 -118°; C2-C3-C5-C6 -57°; C3-C5-C6-S7 -65°; C5-C6-S7-H19 76°	0.00
2	C1-C2-C3-C4 -122°; C2-C3-C5-C6 -63°; C3-C5-C6-S7 -64°; C5-C6-S7-H19 -65°	0.47
3	C1-C2-C3-C4 -119°; C2-C3-C5-C6 -62°; C3-C5-C6-S7 180°; C5-C6-S7-H19 62°	1.63
4	C1-C2-C3-C4 -123°; C2-C3-C5-C6 -61°; C3-C5-C6-S7 -65°; C5-C6-S7-H19 -178°	3.15
5	C1-C2-C3-C4 -119°; C2-C3-C5-C6 -175°; C3-C5-C6-S7 178°; C5-C6-S7-H19 -61°	5.07

19
C=C[C@H](C)CCS conformer 1, 0.00 kJ/mol
C 0.239 0.840 2.139
C -0.357 0.004 1.290
C -0.576 0.271 -0.168
C -2.069 0.309 -0.488
C 0.116 -0.790 -1.027
C 1.613 -0.917 -0.790
S 2.575 0.555 -1.244
H 0.362 0.594 3.184
H 0.611 1.802 1.809
H -0.725 -0.951 1.659
H -0.142 1.245 -0.408
H -2.230 0.497 -1.549
H -2.571 1.089 0.081
H -2.537 -0.645 -0.240
H -0.064 -0.563 -2.080
H -0.347 -1.762 -0.823
H 1.830 -1.163 0.247
H 2.026 -1.712 -1.410
H 2.245 1.298 -0.183

19
C=C[C@H](C)CCS conformer 2, 0.47 kJ/mol
C -1.300 -0.725 -1.922
C -0.167 -0.194 -1.464
C -0.048 0.620 -0.211
C 0.531 1.998 -0.520
C 0.826 -0.098 0.820
C 0.274 -1.436 1.291
S -1.307 -1.325 2.176
H -1.325 -1.301 -2.835
H -2.233 -0.590 -1.390
H 0.755 -0.350 -2.020
H -1.047 0.739 0.214
H 0.612 2.595 0.389
H -0.096 2.535 -1.229
H 1.529 1.908 -0.953
H 0.972 0.557 1.682
H 1.816 -0.270 0.384
H 0.061 -2.082 0.439
H 0.992 -1.951 1.925
H -0.846 -0.632 3.224

19
C=C[C@H](C)CCS conformer 3, 1.63 kJ/mol
C 1.415 1.260 -1.677
C 1.268 0.670 -0.491
C 0.004 0.659 0.313
C 0.228 1.335 1.664
C -0.505 -0.772 0.520
C -0.863 -1.467 -0.782
S -1.457 -3.165 -0.560
H 2.356 1.241 -2.206
H 0.590 1.780 -2.146
H 2.115 0.154 -0.045
H -0.757 1.218 -0.240
H -0.685 1.325 2.259
H 0.546 2.369 1.536
H 1.002 0.811 2.227
H -1.385 -0.744 1.168
H 0.252 -1.359 1.047
H -1.605 -0.895 -1.338
H 0.014 -1.562 -1.421
H -2.536 -2.859 0.169

19
C=C[C@H](C)CCS conformer 4, 3.15 kJ/mol
C -1.940 -1.318 0.162
C -1.115 -0.638 -0.633
C -0.364 0.595 -0.231
C -0.689 1.752 -1.173
C 1.146 0.334 -0.227
C 1.595 -0.747 0.745
S 1.260 -0.206 2.452
H -2.458 -2.201 -0.184
H -2.113 -1.003 1.183
H -0.952 -0.981 -1.652
H -0.675 0.866 0.781
H -0.142 2.650 -0.886
H -1.754 1.978 -1.160
H -0.409 1.501 -2.198
H 1.670 1.266 -0.002
H 1.452 0.034 -1.234
H 1.056 -1.674 0.556
H 2.662 -0.925 0.639
H 1.768 -1.282 3.060

**C=CCC[C@H](C)C(C)(C)C**

conformer	shape	relative energy (kJ/mol)
1	C1-C2-C3-C4 123°; C2-C3-C4-C5 -59°; C3-C4-C5-C6 -60°; C4-C5-C7-C8 -59°	0.00
2	C1-C2-C3-C4 118°; C2-C3-C4-C5 -174°; C3-C4-C5-C6 -60°; C4-C5-C7-C8 -57°	1.33
3	C1-C2-C3-C4 -3°; C2-C3-C4-C5 -174°; C3-C4-C5-C6 -61°; C4-C5-C7-C8 -175°	2.45
4	C1-C2-C3-C4 -111°; C2-C3-C4-C5 -56°; C3-C4-C5-C6 -55°; C4-C5-C7-C8 -172°	2.65
5	C1-C2-C3-C4 -9°; C2-C3-C4-C5 -74°; C3-C4-C5-C6 -73°; C4-C5-C7-C8 174°	3.10

**C=CCC[C@H](C)C(C)=O**

conformer	shape	relative energy (kJ/mol)
1	C1-C2-C3-C4 -121°; C2-C3-C4-C5 60°; C3-C4-C5-C6 -178°; C4-C5-C7-C8 -147°	0.00
2	C1-C2-C3-C4 120°; C2-C3-C4-C5 -61°; C3-C4-C5-C6 -162°; C4-C5-C7-C8 -145°	0.88
3	C1-C2-C3-C4 -119°; C2-C3-C4-C5 -179°; C3-C4-C5-C6 -174°; C4-C5-C7-C8 -149°	2.56
4	C1-C2-C3-C4 116°; C2-C3-C4-C5 176°; C3-C4-C5-C6 -175°; C4-C5-C7-C8 -150°	3.32
5	C1-C2-C3-C4 120°; C2-C3-C4-C5 -61°; C3-C4-C5-C6 -64°; C4-C5-C7-C8 -85°	4.00